Proton affinities (calculated, gas phase, 298.15 K, machine-learned potential, ±0.5 kcal/mol):

O=CCCCCP(=O)(O)O:

| ion formed | atom | proton affinity (kcal/mol) |
| --- | --- | --- |
| O=CCCCCP(O)(O)=[OH+] | O | 220.6 |

C=CN1CCC(N)CC1:

| ion formed | atom | proton affinity (kcal/mol) |
| --- | --- | --- |
| C=CN1CCC([NH3+])CC1 | N | 223.5 |

COc1cc(OC)nc(OC(C)=O)c1:

| ion formed | atom | proton affinity (kcal/mol) |
| --- | --- | --- |
| COc1cc(OC)[nH+]c(OC(C)=O)c1 | N | 230.0 |
| COc1cc(OC(C)=O)nc([OH+]C)c1 | O | 189.4 |
| COc1cc([OH+]C)cc(OC(C)=O)n1 | O | 182.6 |

C=CC(CF)OC=N:

| ion formed | atom | proton affinity (kcal/mol) |
| --- | --- | --- |
| C=CC(CF)OC=[NH2+] | N | 222.4 |
| C=CC(CF)[OH+]C=N | O | 184.0 |

N=C(Cc1ccccc1)CC(F)(F)F:

| ion formed | atom | proton affinity (kcal/mol) |
| --- | --- | --- |
| [NH2+]=C(Cc1ccccc1)CC(F)(F)F | N | 222.4 |

CC(=O)OCN(C)C(=O)CCO:

| ion formed | atom | proton affinity (kcal/mol) |
| --- | --- | --- |
| CC(=O)OCN(C)C(=[OH+])CCO | O | 221.4 |

C=CCC(N)Cc1ccccc1:

| ion formed | atom | proton affinity (kcal/mol) |
| --- | --- | --- |
| C=CCC([NH3+])Cc1ccccc1 | N | 227.5 |